A relaxed molecule, calculated positions (Å). Atoms in the order of the SMILES, hydrogens last

## C/N=C(/COC)c1ccc(C(F)(F)F)cc1

atom x y z
C1 2.03 2.13 -1.12
N2 0.74 2.56 -0.59
C3 -0.01 1.74 0.03
C4 -1.28 2.30 0.64
O5 -2.42 1.50 0.38
C6 -2.76 1.50 -0.99
C7 0.22 0.28 0.23
C8 0.46 -0.55 -0.86
C9 0.64 -1.92 -0.68
C10 0.61 -2.45 0.60
C11 0.86 -3.91 0.79
F12 0.34 -4.37 1.93
F13 0.36 -4.65 -0.20
F14 2.18 -4.18 0.84
C15 0.37 -1.63 1.70
C16 0.17 -0.27 1.51
H17 1.96 2.06 -2.20
H18 2.75 2.91 -0.90
H19 2.39 1.18 -0.72
H20 -1.41 3.32 0.26
H21 -1.18 2.34 1.72
H22 -1.98 1.05 -1.60
H23 -2.94 2.52 -1.34
H24 -3.67 0.92 -1.08
H25 0.48 -0.13 -1.86
H26 0.82 -2.56 -1.53
H27 0.34 -2.05 2.69
H28 -0.03 0.36 2.36

Angles: C1–N2–C3 121°, N2–C3–C4 117°, N2–C3–C7 127°, C4–C3–C7 116°, C3–C4–O5 113°, C4–O5–C6 112°, C3–C7–C8 120°, C3–C7–C16 120°, C8–C7–C16 119°, C7–C8–C9 121°, C8–C9–C10 120°, C9–C10–C11 119°, C9–C10–C15 121°, C11–C10–C15 120°, C10–C11–F12 112°, C10–C11–F13 113°, C10–C11–F14 111°, F12–C11–F13 107°, F12–C11–F14 106°, F13–C11–F14 106°, C10–C15–C16 120°, C7–C16–C15 120°